# Electron affinities of radicals (calculated, gas phase, 298.15 K, ±0.5 kcal/mol)

radical: anion; electron affinity (kcal/mol)
- C=Cc1cnc(C([NH])=O)cn1: C=Cc1cnc(C([NH-])=O)cn1; 74.4
- C=Cc1cnc(C[NH])cn1: C=Cc1cnc(C[NH-])cn1; 32.8
- C=Cc1cnc(C[O])cn1: C=Cc1cnc(C[O-])cn1; 55.7
- C=Cc1cnc([N]C(C)=O)cn1: C=Cc1cnc([N-]C(C)=O)cn1; 71.7
- [CH2]C(=O)Nc1cnc(C=C)cn1: C=Cc1cnc(NC([CH2-])=O)cn1; 52.9